## Electron affinities of radicals, computed (gas phase, 298.15 K, machine-learned potential, ±0.02 eV)

radical: anion; electron affinity (eV)
- CS(=O)(=O)COC(=O)CC[NH]: CS(=O)(=O)COC(=O)CC[NH-]; 1.698
- CS(=O)(=O)COC(=O)[CH]O: CS(=O)(=O)COC(=O)[CH-]O; 2.051
- CS(=O)(=O)[CH]OC(=O)CCN: CS(=O)(=O)[CH-]OC(=O)CCN; 2.287
- CS(=O)(=O)[CH]OC(=O)Cc1ccccc1: CS(=O)(=O)[CH-]OC(=O)Cc1ccccc1; 2.293
- CS(=O)(=O)[CH]OC(=O)CF: CS(=O)(=O)[CH-]OC(=O)CF; 2.379
- CS(=O)(=O)[CH]OC(=O)CO: CS(=O)(=O)[CH-]OC(=O)CO; 2.437
- CS(=O)(=O)[CH]OC(=O)CCO: CS(=O)(=O)[CH-]OC(=O)CCO; 2.440
- [CH2]S(=O)(=O)OCC(=O)OCCc1ccccc1: [CH2-]S(=O)(=O)OCC(=O)OCCc1ccccc1; 2.502
- CS(=O)(=O)COC(=O)[CH]F: CS(=O)(=O)COC(=O)[CH-]F; 2.512
- CS(=O)(=O)COC(=O)[CH]CN: CS(=O)(=O)COC(=O)[CH-]CN; 2.532
- [CH2]S(=O)(=O)COC(=O)Cc1ccccc1: [CH2-]S(=O)(=O)COC(=O)Cc1ccccc1; 2.547
- CS(=O)(=O)[CH]OC(=O)CCl: CS(=O)(=O)[CH-]OC(=O)CCl; 2.548
- CS(=O)(=O)O[CH]C(=O)OCCc1ccccc1: CS(=O)(=O)O[CH-]C(=O)OCCc1ccccc1; 2.557
- [CH2]S(=O)(=O)COC(=O)CCN: [CH2-]S(=O)(=O)COC(=O)CCN; 2.601
- CS(=O)(=O)O[CH]C(=O)OCCO: CS(=O)(=O)O[CH-]C(=O)OCCO; 2.662
- [CH2]S(=O)(=O)COC(=O)CF: [CH2-]S(=O)(=O)COC(=O)CF; 2.689
- [CH2]S(=O)(=O)COC(=O)CCl: [CH2-]S(=O)(=O)COC(=O)CCl; 2.708
- [CH2]S(=O)(=O)COC(=O)CO: [CH2-]S(=O)(=O)COC(=O)CO; 2.709
- CS(=O)(=O)COC(=O)[CH]c1ccccc1: CS(=O)(=O)COC(=O)[CH-]c1ccccc1; 2.717
- CS(=O)(=O)COC(=O)[CH]Cl: CS(=O)(=O)COC(=O)[CH-]Cl; 2.732
- [CH2]S(=O)(=O)COC(=O)CCO: [CH2-]S(=O)(=O)COC(=O)CCO; 2.783
- CS(=O)(=O)COC(=O)[CH]CO: CS(=O)(=O)COC(=O)[CH-]CO; 2.831
- [CH2]S(=O)(=O)OCC(=O)OCCO: [CH2-]S(=O)(=O)OCC(=O)OCCO; 2.878
- CS(=O)(=O)COC(=O)CC[O]: CS(=O)(=O)COC(=O)CC[O-]; 2.932
- CS(=O)(=O)OCC(=O)OCC[O]: CS(=O)(=O)OCC(=O)OCC[O-]; 2.966
- CS(=O)(=O)COC(=O)C[O]: CS(=O)(=O)COC(=O)C[O-]; 3.062